Tautomers (calculated, isolated molecules, 298.15 K, ±0.5 kcal/mol)

tautomer A                   tautomer B                       ΔH (A to B) (kcal/mol)  ΔG (A to B) (kcal/mol)  B at equilibrium (%)
NCC(O)=C(O)OCC(F)(F)F        NCC(O)C(=O)OCC(F)(F)F            -23.3                   -23.5                   >99
N=CC(O)C(O)OCC(F)(F)F        NCC(O)C(=O)OCC(F)(F)F            -18.3                   -18.6                   >99
NC=C(O)C(O)OCC(F)(F)F        NCC(O)C(=O)OCC(F)(F)F            -19.7                   -19.4                   >99
NCC(=O)C(O)OCC(F)(F)F        NCC(O)C(=O)OCC(F)(F)F            -13.7                   -13.0                   >99
C#CC(C)CC=C(O)O              C#CC(C)CCC(=O)O                  -24.6                   -25.0                   >99
Oc1cc(OC(F)(F)F)nc(O)n1      O=c1cc(OC(F)(F)F)[nH]c(=O)[nH]1  -5.3                    -5.9                    >99
O=C1CC(OC(F)(F)F)=NC(O)=N1   O=c1cc(OC(F)(F)F)[nH]c(=O)[nH]1  -22.2                   -21.9                   >99
O=C1CC(OC(F)(F)F)=NC(=O)N1   O=c1cc(OC(F)(F)F)[nH]c(=O)[nH]1  -6.8                    -6.3                    >99
O=c1nc(O)cc(OC(F)(F)F)[nH]1  O=c1cc(OC(F)(F)F)[nH]c(=O)[nH]1  -10.5                   -10.7                   >99
CC(C)(C)C1CC(Br)=C(O)O1      CC(C)(C)C1CC(Br)C(=O)O1          -23.3                   -23.0                   >99